**Calculated isomers of C6H9NO3 (gas phase, 298.15 K, machine-learned potential, ±0.5 kcal/mol)**

isomer,enthalpy above the lowest of these (kcal/mol)
CC(=O)C/C=C/C[N+](=O)[O-],90.5
NC(=O)C/C=C/CC(=O)O,0.0